Conformers, calculated (isolated molecules, atoms numbered as in the SMILES, hydrogens last, ±0.1 kcal/mol)

CCOc1cnnn1/C=C(/n1cncn1)C(C)(C)C

conformer: shape, relative energy (kcal/mol)
- 1: C1-C2-O3-C4 179°; C2-O3-C4-C5 -1°; N7-N8-C9-C10 -69°; C9-C10-N11-C12 59°; C9-C10-C16-C17 91°, 0.00
- 2: C1-C2-O3-C4 -179°; C2-O3-C4-C5 1°; N7-N8-C9-C10 61°; C9-C10-N11-C12 79°; C9-C10-C16-C17 33°, 0.49
- 3: C1-C2-O3-C4 179°; C2-O3-C4-C5 1°; N7-N8-C9-C10 57°; C9-C10-N11-C12 81°; C9-C10-C16-C17 154°, 0.51
- 4: C1-C2-O3-C4 78°; C2-O3-C4-C5 7°; N7-N8-C9-C10 59°; C9-C10-N11-C12 77°; C9-C10-C16-C17 153°, 1.33
- 5: C1-C2-O3-C4 180°; C2-O3-C4-C5 1°; N7-N8-C9-C10 108°; C9-C10-N11-C12 -73°; C9-C10-C16-C17 -137°, 1.99

CCOc1cnnn1/C=C(\n1cncn1)C(C)(C)C

- 1: C1-C2-O3-C4 179°; C2-O3-C4-C5 -8°; N7-N8-C9-C10 130°; C9-C10-N11-C12 -46°; C9-C10-C16-C17 14°, 0.00
- 2: C1-C2-O3-C4 78°; C2-O3-C4-C5 1°; N7-N8-C9-C10 -137°; C9-C10-N11-C12 49°; C9-C10-C16-C17 106°, 0.96
- 3: C1-C2-O3-C4 82°; C2-O3-C4-C5 -4°; N7-N8-C9-C10 134°; C9-C10-N11-C12 -47°; C9-C10-C16-C17 133°, 1.31
- 4: C1-C2-O3-C4 178°; C2-O3-C4-C5 -4°; N7-N8-C9-C10 144°; C9-C10-N11-C12 118°; C9-C10-C16-C17 120°, 2.04

N#CCC/C=C/c1ccc(N)cc1

- 1: C2-C3-C4-C5 61°; C3-C4-C5-C6 116°; C5-C6-C7-C8 12°; C9-C10-N11-H22 -26°, 0.00
- 2: C2-C3-C4-C5 179°; C3-C4-C5-C6 117°; C5-C6-C7-C8 -6°; C9-C10-N11-H22 157°, 0.23
- 3: C2-C3-C4-C5 66°; C3-C4-C5-C6 -110°; C5-C6-C7-C8 14°; C9-C10-N11-H22 -157°, 0.45
- 4: C2-C3-C4-C5 -67°; C3-C4-C5-C6 0°; C5-C6-C7-C8 16°; C9-C10-N11-H22 -28°, 1.04

C#CNC(=S)NOC

- 1: C2-N3-C4-S5 1°; N3-C4-N6-O7 -21°; C4-N6-O7-C8 125°, 0.00
- 2: C2-N3-C4-S5 -178°; N3-C4-N6-O7 -164°; C4-N6-O7-C8 -98°, 1.04
- 3: C2-N3-C4-S5 0°; N3-C4-N6-O7 25°; C4-N6-O7-C8 79°, 1.10
- 4: C2-N3-C4-S5 161°; N3-C4-N6-O7 -37°; C4-N6-O7-C8 135°, 2.10
- 5: C2-N3-C4-S5 0°; N3-C4-N6-O7 167°; C4-N6-O7-C8 99°, 5.92

O=C(Nc1ccccc1)n1ncc(Cl)c1Cl

- 1: O1-C2-N3-C4 0°; C2-N3-C4-C5 -179°; O1-C2-N10-N11 180°; hydrogen bond N3-H···N11 2.06 Å, 0.00
- 2: O1-C2-N3-C4 0°; C2-N3-C4-C5 -179°; O1-C2-N10-N11 -1°, 7.91

NC(=O)c1c(N)coc1C(F)(F)F

- 1: H14-N1-C2-O3 3°; N1-C2-C4-C5 162°; C4-C5-N6-H16 27°; O8-C9-C10-F11 -3°; hydrogen bond N6-H···O3 2.07 Å, 0.00
- 2: H14-N1-C2-O3 -166°; N1-C2-C4-C5 17°; C4-C5-N6-H16 60°; O8-C9-C10-F11 -10°, 3.16